Vibrations, calculated (isolated molecules, harmonic)

c1cc2ccc3c(c2nn1)CCSCC3, C12H12N2S

Vibrational wavenumbers, cm⁻¹: 59, 77, 142, 159, 199, 218, 269, 284, 343, 360, 410, 453, 462, 468, 518, 562, 570, 606, 651, 702, 709, 721, 729, 803, 826, 852, 870, 872, 923, 934, 950, 980, 990, 996, 1033, 1040, 1066, 1098, 1122, 1162, 1185, 1193, 1202, 1228, 1253, 1266, 1293, 1309, 1313, 1329, 1362, 1371, 1422, 1434, 1463, 1464, 1470, 1482, 1496, 1536, 1586, 1632, 1659, 3038, 3042, 3046, 3052, 3085, 3100, 3105, 3128, 3172, 3187, 3191, 3212
Zero-point energy: 136.5 kcal/mol
Entropy at 298.15 K (vibrations below 60 cm^-1 counted as 60): 446.7 J/(mol K)
Rotational constants (GHz): 1.174, 0.377, 0.299

O=C(O)c1cccc(/C=C/CF)c1, C10H9FO2

Vibrational wavenumbers, cm⁻¹: 14, 49, 84, 87, 157, 172, 189, 242, 277, 376, 418, 422, 484, 511, 551, 609, 640, 674, 693, 756, 771, 801, 836, 925, 936, 948, 967, 996, 1004, 1017, 1046, 1109, 1122, 1131, 1184, 1196, 1238, 1275, 1291, 1323, 1348, 1350, 1390, 1424, 1483, 1508, 1518, 1629, 1656, 1718, 1797, 3040, 3082, 3163, 3175, 3179, 3201, 3206, 3225, 3781
Zero-point energy: 106.4 kcal/mol
Entropy at 298.15 K (vibrations below 60 cm^-1 counted as 60): 455.0 J/(mol K)
Rotational constants (GHz): 1.642, 0.362, 0.297